Deprotonation enthalpies, computed (isolated molecules, 298.15 K, ±0.02 eV)

CC(=O)C1COC(C)C1

ion formed: atom; deprotonation enthalpy (eV)
[CH2-]C(=O)C1COC(C)C1: C; 15.681
CC(=O)[C-]1COC(C)C1: C; 15.762

CCCC(=O)N=CCO

CC[CH-]C(=O)N=CCO: C; 15.383

O=C(O)CC#CCCl

O=C([O-])CC#CCCl: O; 14.586
O=C(O)[CH-]C#CCCl: C; 14.842

methoxycarbonyloxirane, COC(=O)C1CO1

COC(=O)[C-]1CO1: C; 16.562

N#CC1CCCCC1O

N#CC1CCCCC1[O-]: O; 15.629
N#C[C-]1CCCCC1O: C; 15.924

COC1CCCC1C=O

COC1CCC[C-]1C=O: C; 15.444

C=CCCC(CC)CO

C=CCCC(CC)C[O-]: O; 16.139

CN(CS(C)=O)[N+](=O)[O-]

CN([CH-]S(C)=O)[N+](=O)[O-]: C; 15.498
[CH2-]S(=O)CN(C)[N+](=O)[O-]: C; 15.700

CC(=O)OC1CC1C=O

[CH2-]C(=O)OC1CC1C=O: C; 15.742
CC(=O)OC1C[C-]1C=O: C; 15.802

Nc1c[nH]c(O)c1

Nc1c[nH]c([O-])c1: O; 15.115
Nc1c[n-]c(O)c1: N; 15.325
[NH-]c1c[nH]c(O)c1: N; 16.472